# Calculated bond dissociation enthalpy by substituent (gas phase, 298.15 K, from a machine-learned potential, ±2 kJ/mol)

substituent	molecule	product	bond dissociation enthalpy (kJ/mol)
phenyl	c1ccc(-c2cscc2C2CC2)cc1	[c]1scc(-c2ccccc2)c1C1CC1 + [H]	493
methoxycarbonyl	COC(=O)c1cscc1C1CC1	COC(=O)c1cs[c]c1C1CC1 + [H]	493
acetyl	CC(=O)c1cscc1C1CC1	CC(=O)c1cs[c]c1C1CC1 + [H]	492
isopropyl	CC(C)c1cscc1C1CC1	CC(C)c1cs[c]c1C1CC1 + [H]	491
nitro	O=[N+]([O-])c1cscc1C1CC1	O=[N+]([O-])c1cs[c]c1C1CC1 + [H]	494
benzyl	c1ccc(Cc2cscc2C2CC2)cc1	[c]1scc(Cc2ccccc2)c1C1CC1 + [H]	491
methylthio	CSc1cscc1C1CC1	CSc1cs[c]c1C1CC1 + [H]	489
acetoxy	CC(=O)Oc1cscc1C1CC1	CC(=O)Oc1cs[c]c1C1CC1 + [H]	494
methoxy	COc1cscc1C1CC1	COc1cs[c]c1C1CC1 + [H]	491
mercapto	Sc1cscc1C1CC1	Sc1cs[c]c1C1CC1 + [H]	491
ethynyl	C#Cc1cscc1C1CC1	C#Cc1cs[c]c1C1CC1 + [H]	493
fluoro	Fc1cscc1C1CC1	Fc1cs[c]c1C1CC1 + [H]	492
carboxy	O=C(O)c1cscc1C1CC1	O=C(O)c1cs[c]c1C1CC1 + [H]	494
amino	Nc1cscc1C1CC1	Nc1cs[c]c1C1CC1 + [H]	493
hydroxymethyl	OCc1cscc1C1CC1	OCc1cs[c]c1C1CC1 + [H]	490
acetamido	CC(=O)Nc1cscc1C1CC1	CC(=O)Nc1cs[c]c1C1CC1 + [H]	494
methylsulfonyl	CS(=O)(=O)c1cscc1C1CC1	CS(=O)(=O)c1cs[c]c1C1CC1 + [H]	492
H	c1cc(C2CC2)cs1	[c]1sccc1C1CC1 + [H]	492
formyl	O=Cc1cscc1C1CC1	O=Cc1cs[c]c1C1CC1 + [H]	492
bromo	Brc1cscc1C1CC1	Brc1cs[c]c1C1CC1 + [H]	492